**Conformers, computed (isolated molecules, atoms numbered as in the SMILES, hydrogens last, ±0.1 kcal/mol)**

**Nc1ccc(C[C@@H](Cl)[C@H]2CO2)cc1**

| conformer | shape | ΔE (kcal/mol) |
| --- | --- | --- |
| 1 | H14-N1-C2-C3 27°; C4-C5-C6-C7 102°; C5-C6-C7-Cl8 173°; C6-C7-C9-C10 91° | 0.00 |
| 2 | H14-N1-C2-C3 156°; C4-C5-C6-C7 95°; C5-C6-C7-Cl8 176°; C6-C7-C9-C10 -134° | 0.61 |
| 3 | H14-N1-C2-C3 -156°; C4-C5-C6-C7 79°; C5-C6-C7-Cl8 71°; C6-C7-C9-C10 -23° | 1.01 |
| 4 | H14-N1-C2-C3 157°; C4-C5-C6-C7 -91°; C5-C6-C7-Cl8 -70°; C6-C7-C9-C10 87° | 1.29 |
| 5 | H14-N1-C2-C3 -28°; C4-C5-C6-C7 78°; C5-C6-C7-Cl8 66°; C6-C7-C9-C10 91° | 1.30 |

**Nc1ccc(C[C@@H](Cl)Cc2ccccc2)cc1**

| conformer | shape | ΔE (kcal/mol) |
| --- | --- | --- |
| 1 | H18-N1-C2-C3 -27°; C4-C5-C6-C7 -72°; C5-C6-C7-Cl8 171°; C6-C7-C9-C10 169°; C7-C9-C10-C11 97° | 0.00 |
| 2 | H18-N1-C2-C3 -156°; C4-C5-C6-C7 81°; C5-C6-C7-Cl8 68°; C6-C7-C9-C10 67°; C7-C9-C10-C11 71° | 0.21 |
| 3 | H18-N1-C2-C3 26°; C4-C5-C6-C7 122°; C5-C6-C7-Cl8 172°; C6-C7-C9-C10 -53°; C7-C9-C10-C11 104° | 0.46 |
| 4 | H18-N1-C2-C3 27°; C4-C5-C6-C7 -57°; C5-C6-C7-Cl8 172°; C6-C7-C9-C10 -54°; C7-C9-C10-C11 100° | 0.52 |
| 5 | H18-N1-C2-C3 -26°; C4-C5-C6-C7 125°; C5-C6-C7-Cl8 171°; C6-C7-C9-C10 -56°; C7-C9-C10-C11 98° | 0.54 |

**Nc1ccc(CC(Cl)Cl)cc1**

| conformer | shape | ΔE (kcal/mol) |
| --- | --- | --- |
| 1 | H12-N1-C2-C3 -27°; C4-C5-C6-C7 81°; C5-C6-C7-Cl8 66° | 0.00 |
| 2 | H12-N1-C2-C3 -156°; C4-C5-C6-C7 90°; C5-C6-C7-Cl8 -62° | 0.77 |
| 3 | H12-N1-C2-C3 27°; C4-C5-C6-C7 -6°; C5-C6-C7-Cl8 -60° | 3.75 |

**Nc1ccc(C[C@@H](Cl)c2ccc(Cl)cc2)cc1**

| conformer | shape | ΔE (kcal/mol) |
| --- | --- | --- |
| 1 | H18-N1-C2-C3 -27°; C4-C5-C6-C7 -84°; C5-C6-C7-Cl8 175°; C6-C7-C9-C10 102° | 0.00 |
| 2 | H18-N1-C2-C3 156°; C4-C5-C6-C7 90°; C5-C6-C7-Cl8 174°; C6-C7-C9-C10 106° | 0.02 |
| 3 | H18-N1-C2-C3 -156°; C4-C5-C6-C7 94°; C5-C6-C7-Cl8 175°; C6-C7-C9-C10 102° | 0.05 |
| 4 | H18-N1-C2-C3 27°; C4-C5-C6-C7 89°; C5-C6-C7-Cl8 -69°; C6-C7-C9-C10 -85° | 0.92 |
| 5 | H18-N1-C2-C3 -157°; C4-C5-C6-C7 82°; C5-C6-C7-Cl8 63°; C6-C7-C9-C10 -65° | 1.48 |

**Nc1ccc(C[C@@H](N)Cl)cc1**

| conformer | shape | ΔE (kcal/mol) |
| --- | --- | --- |
| 1 | H12-N1-C2-C3 27°; C4-C5-C6-C7 89°; C5-C6-C7-N8 -53°; C6-C7-N8-H19 179° | 0.00 |
| 2 | H12-N1-C2-C3 -156°; C4-C5-C6-C7 98°; C5-C6-C7-N8 171°; C6-C7-N8-H19 178° | 1.15 |
| 3 | H12-N1-C2-C3 -156°; C4-C5-C6-C7 90°; C5-C6-C7-N8 71°; C6-C7-N8-H19 -177° | 1.42 |
| 4 | H12-N1-C2-C3 27°; C4-C5-C6-C7 80°; C5-C6-C7-N8 64°; C6-C7-N8-H19 -175° | 3.75 |
| 5 | H12-N1-C2-C3 156°; C4-C5-C6-C7 77°; C5-C6-C7-N8 62°; C6-C7-N8-H19 -65° | 4.70 |

**Nc1ccc(C[C@@H]([SiH3])Cl)cc1**

| conformer | shape | ΔE (kcal/mol) |
| --- | --- | --- |
| 1 | H12-N1-C2-C3 156°; C4-C5-C6-C7 76°; C5-C6-C7-Si8 62° | 0.00 |
| 2 | H12-N1-C2-C3 157°; C4-C5-C6-C7 -83°; C5-C6-C7-Si8 -48° | 0.47 |
| 3 | H12-N1-C2-C3 -27°; C4-C5-C6-C7 97°; C5-C6-C7-Si8 175° | 0.55 |
| 4 | H12-N1-C2-C3 27°; C4-C5-C6-C7 92°; C5-C6-C7-Si8 -50° | 0.56 |